## Computed enthalpies of isomers (isolated molecules, 298.15 K, ±0.2 kcal/mol)

### C12H21NO2S

isomer	enthalpy above the lowest of these (kcal/mol)
OCC[C@H]1CC[C@H]2C[C@@H](S)N[C@]23OCC[C@@H]13	1.6
OCC[C@H]1CC[C@H]2C[C@H](S)N[C@]23OCC[C@@H]13	1.2
OCC[C@H]1CC[C@H]2C[C@H](S)N[C@@]23OCC[C@H]13	24.6
OCC[C@H]1CC[C@H]2C[C@@H](S)N[C@@]23OCC[C@@H]13	0.0

### C8H17BO3

isomer	enthalpy above the lowest of these (kcal/mol)
OCC[C@H]1CCC[C@H](B(O)O)C1	0.0
OCC[C@H]1CCC[C@@H](B(O)O)C1	2.6

### C10H17F

isomer	enthalpy above the lowest of these (kcal/mol)
C=CC[C@@H]1CC[C@@H](CF)CC1	1.8
C=CC[C@@H]1CC[C@H](CF)CC1	0.0

### C2H8N2O3S

isomer	enthalpy above the lowest of these (kcal/mol)
NCNS(=O)(=O)CO	4.4
NCS(=O)(=O)NCO	0.0